## Tautomers, calculated (gas phase, 298.15 K, ±0.6 kcal/mol)

tautomer A: tautomer B; ΔH (A to B) (kcal/mol); ΔG (A to B) (kcal/mol); B at equilibrium (%)
- CC(=O)OCC=CC(=O)CCN: CC(=O)OCC=CC(O)=CCN; 4.8; 5.2; <1
- CC(=O)OCC=CC(=O)CCN: C=C(O)OCC=CC(=O)CCN; 26.3; 26.5; <1
- CC(=O)OCC=CC(=O)CCN: C=C(O)OCC=CC(O)=CCN; 30.5; 31.4; <1
- CC(=O)OCC=CC(=O)CF: C=C(O)OCC=CC(=O)CF; 26.5; 27.5; <1
- CC(=O)OCC=CC(=O)CF: CC(=O)OCC=CC(O)=CF; 9.6; 10.2; <1
- CC(=O)OCC=CC(=O)CF: C=C(O)OCC=CC(O)=CF; 35.1; 36.8; <1
- CC(=O)OCC=CC(=O)CN(C)C: CC(=O)OCC=CC(O)=CN(C)C; 3.7; 3.7; <1
- CC(=O)OCC=CC(=O)CN(C)C: C=C(O)OCC=CC(O)=CN(C)C; 29.5; 30.3; <1
- CC(=O)OCC=CC(=O)CN(C)C: C=C(O)OCC=CC(=O)CN(C)C; 26.5; 27.0; <1
- CC(=O)OCC=CC(=O)COC(C)=O: CC(=O)OC=C(O)C=CCOC(C)=O; 7.1; 6.8; <1
- CC(=O)OCC=CC(=O)COC(C)=O: C=C(O)OC=C(O)C=CCOC(=C)O; 58.6; 59.7; <1
- CC(=O)OCC=CC(=O)COC(C)=O: C=C(O)OCC=CC(=O)COC(C)=O; 27.2; 27.9; <1
- CC(=O)OCC=CC(=O)COC(C)=O: C=C(O)OC=C(O)C=CCOC(C)=O; 32.8; 33.2; <1
- CC(=O)OCC=CC(=O)CS(C)(=O)=O: CC(=O)OCC=CC(O)=CS(C)(=O)=O; 3.5; 3.2; <1
- CC(=O)OCC=CC(=O)CS(C)(=O)=O: C=C(O)OCC=CC(O)=CS(C)(=O)=O; 29.1; 29.2; <1
- CC(=O)OCC=CC(=O)CS(C)(=O)=O: C=C(O)OCC=CC(=O)CS(C)(=O)=O; 27.2; 26.7; <1
- CC(=O)OCC=CC(=O)C[N+](=O)[O-]: C=C(O)OCC=CC(O)=C[N+](=O)[O-]; 25.6; 28.0; <1
- CC(=O)OCC=CC(=O)C[N+](=O)[O-]: CC(=O)OCC=CC(O)=C=[N+]([O-])O; 46.1; 47.1; <1
- CC(=O)OCC=CC(=O)C[N+](=O)[O-]: C=C(O)OCC=CC(=O)C[N+](=O)[O-]; 27.1; 28.4; <1
- CC(=O)OCC=CC(=O)C[N+](=O)[O-]: CC(=O)OCC=CC(O)=C[N+](=O)[O-]; -1.9; -0.5; 68
- CC(C)(C)CC(=O)C=CCBr: CC(C)(C)C=C(O)C=CCBr; 9.4; 9.1; <1
- CC(C)(C)CC(=O)C=CCC(=O)O: CC(C)(C)C=C(O)C=CC=C(O)O; 31.3; 31.5; <1
- CC(C)(C)CC(=O)C=CCC(=O)O: CC(C)(C)C=C(O)C=CCC(=O)O; 9.3; 10.3; <1
- CC(C)(C)CC(=O)C=CCC(=O)O: CC(C)(C)CC(O)=CC=CC(=O)O; 3.6; 3.8; <1
- CC(C)(C)CC(=O)C=CCC(=O)O: CC(C)(C)CC(=O)C=CC=C(O)O; 18.0; 18.2; <1